**Weakest bonds of unstable molecules, calculated (gas phase, 298.15 K, ±0.5 kcal/mol)**

| molecule | weakest bond | bond dissociation enthalpy (kcal/mol) |
| --- | --- | --- |
| O=[N+]([O-])NC1CCCC1O | N-N | 50.2 |
| CC(=O)OOCCl | O-O | 33.8 |